**Enthalpies of isomers, calculated (isolated molecules, 298.15 K, ±2 kJ/mol)**

C8H6N2O

isomer: ΔH relative to the lowest isomer listed (kJ/mol)
C#Cc1ccncc1C(N)=O: 133
C#Cc1cnc(C(C)=O)cn1: 209
Oc1ccc2ncncc2c1: 0
C#Cc1cnccc1/C=N/O: 334
C#Cc1ncncc1C(C)=O: 210

C6H3N3O

N#Cc1cnc(C=O)cn1: 13
N#Cc1ncc(C=O)cn1: 6
N#Cc1nccc(C=O)n1: 0
N#Cc1cc(N)oc1C#N: 22